Electron affinities of radicals, computed (isolated molecules, 298.15 K, machine-learned potential, ±0.5 kcal/mol):

radical: anion | electron affinity (kcal/mol)
- COC(=O)[C]1CC(=O)N1: COC(=O)[C-]1CC(=O)N1 | 35.8
- COC(=O)C1[CH]C(=O)N1: COC(=O)C1[CH-]C(=O)N1 | 47.9
- COC(=O)C1CC(=O)[N]1: COC(=O)C1CC(=O)[N-]1 | 71.4
- COC(=O)[C]1CNC1=O: COC(=O)[C-]1CNC1=O | 60.4
- COC(=O)C1C[N]C1=O: COC(=O)C1C[N-]C1=O | 70.8
- COC1[CH]C(=O)N1: COC1[CH-]C(=O)N1 | 45.1
- COC1CC(=O)[N]1: COC1CC(=O)[N-]1 | 70.2
- COCC1NC(=O)[C]1N: COCC1NC(=O)[C-]1N | 31.9
- COCC1NC(=O)C1[NH]: COCC1NC(=O)C1[NH-] | 32.9
- [CH2]S(=O)(=O)C1CC(=O)N1: [CH2-]S(=O)(=O)C1CC(=O)N1 | 64.0
- CS(=O)(=O)[C]1CC(=O)N1: CS(=O)(=O)[C-]1CC(=O)N1 | 50.7
- CS(=O)(=O)C1[CH]C(=O)N1: CS(=O)(=O)C1[CH-]C(=O)N1 | 62.0
- CS(=O)(=O)C1CC(=O)[N]1: CS(=O)(=O)C1CC(=O)[N-]1 | 83.6
- [CH2]S(=O)(=O)C1CNC1=O: [CH2-]S(=O)(=O)C1CNC1=O | 57.3
- CS(=O)(=O)[C]1CNC1=O: CS(=O)(=O)[C-]1CNC1=O | 68.3
- CS(=O)(=O)C1C[N]C1=O: CS(=O)(=O)C1C[N-]C1=O | 81.3